Conformers (calculated, gas phase, atoms numbered as in the SMILES, hydrogens last, ±0.004 eV)

CSCC[C@@H](N)Br

| conformer | shape | energy above the lowest (eV) |
| --- | --- | --- |
| 1 | C1-S2-C3-C4 61°; S2-C3-C4-C5 62°; C3-C4-C5-N6 -70°; C4-C5-N6-H16 -178° | 0.000 |
| 2 | C1-S2-C3-C4 103°; S2-C3-C4-C5 -61°; C3-C4-C5-N6 173°; C4-C5-N6-H16 57° | 0.022 |
| 3 | C1-S2-C3-C4 -74°; S2-C3-C4-C5 -176°; C3-C4-C5-N6 173°; C4-C5-N6-H16 179° | 0.031 |
| 4 | C1-S2-C3-C4 -177°; S2-C3-C4-C5 68°; C3-C4-C5-N6 63°; C4-C5-N6-H16 59° | 0.036 |
| 5 | C1-S2-C3-C4 71°; S2-C3-C4-C5 176°; C3-C4-C5-N6 64°; C4-C5-N6-H16 -178° | 0.040 |

C[Si](C)(C)[C@@H](Br)CCC(F)(F)F

| conformer | shape | energy above the lowest (eV) |
| --- | --- | --- |
| 1 | C1-Si2-C5-Br6 177°; Si2-C5-C7-C8 176°; C5-C7-C8-C9 -177°; C7-C8-C9-F10 -60° | 0.000 |
| 2 | C1-Si2-C5-Br6 59°; Si2-C5-C7-C8 177°; C5-C7-C8-C9 -69°; C7-C8-C9-F10 68° | 0.026 |
| 3 | C1-Si2-C5-Br6 -64°; Si2-C5-C7-C8 174°; C5-C7-C8-C9 -78°; C7-C8-C9-F10 -178° | 0.027 |
| 4 | C1-Si2-C5-Br6 -174°; Si2-C5-C7-C8 -60°; C5-C7-C8-C9 -178°; C7-C8-C9-F10 60° | 0.045 |